Conformers (calculated, gas phase, atoms numbered as in the SMILES, hydrogens last, ±0.1 kcal/mol):

CC(=O)N[C@](O)(C#N)CC(N)=O

conformer	shape	energy above the lowest (kcal/mol)
1	C1-C2-N4-C5 173°; C2-N4-C5-O6 53°; N4-C5-O6-H17 -52°; N4-C5-C9-C10 57°; C5-C9-C10-N11 119°; hydrogen bond N4-H···O12 1.99 Å; hydrogen bond O6-H···O3 1.90 Å	0.00
2	C1-C2-N4-C5 -173°; C2-N4-C5-O6 50°; N4-C5-O6-H17 -56°; N4-C5-C9-C10 -57°; C5-C9-C10-N11 -108°; hydrogen bond N4-H···O12 2.05 Å; hydrogen bond O6-H···O3 1.98 Å	0.63
3	C1-C2-N4-C5 -172°; C2-N4-C5-O6 175°; N4-C5-O6-H17 162°; N4-C5-C9-C10 -177°; C5-C9-C10-N11 -136°; hydrogen bond O6-H···O12 1.82 Å	2.92
4	C1-C2-N4-C5 -169°; C2-N4-C5-O6 -50°; N4-C5-O6-H17 47°; N4-C5-C9-C10 61°; C5-C9-C10-N11 152°; hydrogen bond N4-H···O12 2.21 Å; hydrogen bond O6-H···O3 1.82 Å	4.40
5	C1-C2-N4-C5 -166°; C2-N4-C5-O6 -51°; N4-C5-O6-H17 47°; N4-C5-C9-C10 61°; C5-C9-C10-N11 151°; hydrogen bond N4-H···O12 2.22 Å; hydrogen bond O6-H···O3 1.83 Å	4.41

CC(C)c1nccnc1NO

conformer	shape	energy above the lowest (kcal/mol)
1	C1-C2-C4-N5 93°; N8-C9-N10-O11 -13°; C9-N10-O11-H22 7°; hydrogen bond O11-H···N8 1.90 Å	0.00
2	C1-C2-C4-N5 -72°; N8-C9-N10-O11 -12°; C9-N10-O11-H22 6°; hydrogen bond O11-H···N8 1.89 Å	0.48
3	C1-C2-C4-N5 -78°; N8-C9-N10-O11 122°; C9-N10-O11-H22 129°	0.94
4	C1-C2-C4-N5 -111°; N8-C9-N10-O11 14°; C9-N10-O11-H22 -9°; hydrogen bond O11-H···N8 1.88 Å	2.00
5	C1-C2-C4-N5 -73°; N8-C9-N10-O11 121°; C9-N10-O11-H22 -57°	3.24